## Enthalpies of isomers of C13H17FOSi, calculated (gas phase, 298.15 K, from a machine-learned potential, ±0.3 kcal/mol)

{"isomer": "C[Si](C)(C)/C=C/[C@H](C=O)c1ccc(F)cc1", "enthalpy_above_the_lowest_of_these_kcal_per_mol": 0.0}
{"isomer": "C[Si](C)(C)/C=C\\[C@H](C=O)c1ccc(F)cc1", "enthalpy_above_the_lowest_of_these_kcal_per_mol": 1.4}